Computed binding of pairs of molecules (gas phase, best geometry found, against the relaxed molecules far apart, from a machine-learned potential, ±0.004 eV)

pair: interaction energy (eV)
Fc1ccccc1 (fluorobenzene) with BrBr (bromine): -0.163